Calculated positions (Å), relaxed molecules. Atoms in no particular order

Positions:
H1 -0.524 1.412 2.924
H2 -0.655 1.686 -3.063
H3 1.769 -2.347 -1.388
H4 2.361 -0.855 -0.609
C5 0.082 0.976 0.859
H6 -1.408 0.527 -0.623
O7 0.428 0.905 -1.476
H8 2.338 -2.366 0.298
C9 -0.145 0.768 -2.758
C10 -1.020 -0.514 1.982
H11 -0.860 -0.061 -2.773
O12 -0.564 -1.957 -0.500
C13 -0.957 1.028 2.003
C14 0.422 -1.479 0.024
C15 0.305 -0.538 1.197
H16 -0.894 2.227 -0.590
H17 -1.829 -0.890 1.360
C18 1.812 -1.784 -0.461
H19 0.961 1.610 0.960
H20 -1.880 1.569 1.794
H21 0.662 0.561 -3.454
C22 -0.544 1.191 -0.494
H23 -1.033 -1.030 2.939
H24 1.172 -0.643 1.850

Bonds of each atom but hydrogen, with their lengths:
C5: C13 1.546, C15 1.567, H19 1.088, C22 1.506
O7: C9 1.411, C22 1.411
C9: H2 1.094, O7 1.411, H11 1.095, H21 1.086
C10: C13 1.543, C15 1.540, H17 1.088, H23 1.087
O12: C14 1.215
C13: H1 1.088, C5 1.546, C10 1.543, H20 1.090
C14: O12 1.215, C15 1.508, C18 1.503
C15: C5 1.567, C10 1.540, C14 1.508, H24 1.090
C18: H3 1.085, H4 1.089, H8 1.092, C14 1.503
C22: C5 1.506, H6 1.097, O7 1.411, H16 1.098

Double bond: O12=C14

SMILES: COC[C@H]1CC[C@H]1C(C)=O

Atoms in the order of the SMILES: C9, O7, C22, C5, C13, C10, C15, C14, C18, O12

Positions:
C1 -1.624 1.883 -0.332
H2 -3.711 1.526 0.013
H3 0.256 -0.423 -0.302
C4 -0.198 1.726 1.591
C5 -2.727 1.578 0.459
H6 2.650 -1.199 -2.138
H7 -0.233 -2.391 -0.032
C8 1.798 -1.415 -1.502
H9 2.361 1.159 -1.835
C10 -1.297 1.419 2.385
H11 -1.752 2.061 -1.392
C12 1.111 -0.262 -0.947
N13 1.187 -4.761 1.464
H14 -0.346 -3.789 -1.085
H15 2.097 -3.468 -1.766
C16 -0.348 1.960 0.225
H17 -1.165 1.243 3.443
H18 0.561 2.877 -1.477
C19 0.340 -3.204 -0.469
H20 -3.422 1.109 2.437
C21 0.806 -4.072 0.617
C22 1.488 -2.703 -1.303
C23 0.849 2.233 -0.642
H24 0.789 1.780 2.034
C25 1.501 0.996 -1.193
H26 1.596 2.795 -0.075
C27 -2.566 1.344 1.820

Bonds of each atom but hydrogen, with their lengths:
C1: C5 1.391, H11 1.082, C16 1.394
C4: C10 1.390, C16 1.394, H24 1.083
C5: C1 1.391, H2 1.082, C27 1.390
C8: H6 1.085, C12 1.452, C22 1.340
C10: C4 1.390, H17 1.081, C27 1.391
C12: H3 1.083, C8 1.452, C25 1.340
N13: C21 1.156
C16: C1 1.394, C4 1.394, C23 1.503
C19: H7 1.086, H14 1.092, C21 1.466, C22 1.505
C21: N13 1.156, C19 1.466
C22: C8 1.340, H15 1.082, C19 1.505
C23: C16 1.503, H18 1.093, C25 1.503, H26 1.093
C25: H9 1.086, C12 1.340, C23 1.503
C27: C5 1.390, C10 1.391, H20 1.081

Double bonds: C8=C22, C12=C25
Triple bond: N13#C21
Aromatic bonds: C1:C5, C1:C16, C4:C10, C4:C16, C5:C27, C10:C27

C22=C8 Z: C19 and C12 on the same side
C12=C25 E: C8 and C23 on opposite sides

SMILES: N#CC/C=C\C=C\Cc1ccccc1

Atoms in the order of the SMILES: N13, C21, C19, C22, C8, C12, C25, C23, C16, C1, C5, C27, C10, C4